# Interaction energies of CSCO and ethylene, C=C, S···C, computed (isolated molecules, molecules kept rigid in the shapes that they have in contact, zero with the same shapes far apart, ±0.1 kcal/mol)

distance (Å): interaction energy (kcal/mol)
3.53: -2.5
3.73: -3.5
3.93: -3.8
4.13: -3.6
4.33: -3.2
4.63: -2.5
4.93: -1.9
5.43: -1.1
5.93: -0.6
6.93: -0.2
7.93: -0.1
9.93: 0.0